Bond strengths (calculated, isolated molecules, 298.15 K, from a machine-learned potential, ±2 kJ/mol):

C#CCC([SiH3])=NO:

bond: radicals formed; bond dissociation enthalpy (kJ/mol)
C-H: [C]#CCC([SiH3])=NO + [H] (hydrogen atom); 559
C-C: [C]#C + [CH2]C([SiH3])=NO; 461
C-Si: C#CC[C]=NO + [SiH3]; 386
Si-H: C#CCC([SiH2])=NO + [H] (hydrogen atom); 381
O-H: C#CCC([SiH3])=N[O] + [H] (hydrogen atom); 349
C-H: C#C[CH]C([SiH3])=NO + [H] (hydrogen atom); 336
C-C: C#C[CH2] + ON=[C][SiH3]; 324
N-O: C#CCC(=[N])[SiH3] + [OH] (hydroxyl radical); 251

O=[N+]([O-])c1c[nH]c(F)n1:

C-F: O=[N+]([O-])c1c[nH][c]n1 + [F] (fluorine atom); 541
C-H: O=[N+]([O-])c1[c][nH]c(F)n1 + [H] (hydrogen atom); 516
N-H: O=[N+]([O-])C1=C[N]C(F)=N1 + [H] (hydrogen atom); 395
C-N: O=[N+][O-] + Fc1n[c]c[nH]1; 316

CC(=O)C=CC(C=O)C1CO1:

C-H: CC(=O)[C]=CC(C=O)C1CO1 + [H] (hydrogen atom); 469
C-H: CC(=O)C=[C]C(C=O)C1CO1 + [H] (hydrogen atom); 456
C-H: CC(=O)C=CC(C=O)C1[CH]O1 + [H] (hydrogen atom); 437
C-H: CC(=O)C=CC(C=O)[C]1CO1 + [H] (hydrogen atom); 431
C-C: C[C]=O (acetyl radical) + [CH]=CC(C=O)C1CO1; 402
C-H: [CH2]C(=O)C=CC(C=O)C1CO1 + [H] (hydrogen atom); 401
C-H: CC(=O)C=CC([C]=O)C1CO1 + [H] (hydrogen atom); 376
C-C: [CH]=CC(C)=O + O=C[CH]C1CO1; 371
C-C: [CH3] (methyl radical) + O=[C]C=CC(C=O)C1CO1; 356
C-H: CC(=O)C=C[C](C=O)C1CO1 + [H] (hydrogen atom); 320
C-C: CC(=O)C=C[CH]C=O + [CH]1CO1; 310
C-C: CC(=O)C=C[CH]C1CO1 + [CH]=O (formyl radical); 266